## Geometry (calculated, isolated molecules, Å, at the energy minimum)

20
C9H7NO3
C -1.1125 -0.0770 -2.2000
C 0.1788 -0.4249 -1.8627
H 2.7345 -0.8850 -0.1346
O 1.9638 0.2002 3.7929
C 1.7895 -0.5067 0.2122
C -2.0247 0.4185 -1.2405
H 0.8562 -0.8043 -2.6144
H -3.9940 0.8119 -0.9298
H 4.0418 -0.5799 3.2844
C -1.6368 0.5728 0.0863
C -0.3337 0.2191 0.3962
C 0.5878 -0.2751 -0.5317
C 1.5086 -0.1450 1.4909
H -1.4462 -0.1774 -3.2244
O 0.2210 0.3008 1.6320
O 3.5717 -0.6091 2.4423
H -3.6251 0.3480 -2.4854
H -2.3117 0.9546 0.8388
C 2.3274 -0.1509 2.7017
N -3.2964 0.8097 -1.6544
SMILES: Nc1ccc2cc(C(=O)O)oc2c1

17
C8H6FNO
C 0.2839 -1.5468 0.7082
F -0.9826 2.6879 -3.0626
C -0.5999 0.3762 -2.4670
C 0.3457 -0.4253 1.5538
C -0.0137 -1.4316 -0.6405
C 0.1010 0.8486 1.0437
H -0.0517 -2.3128 -1.2647
H 0.4695 -2.5251 1.1314
H 0.9758 0.2071 3.3763
N 0.5862 -0.6018 2.9215
H 0.1336 1.7296 1.6685
H -0.7493 -0.1319 -3.4012
O -0.4659 2.0913 -0.9804
C -0.1950 0.9274 -0.3024
C -0.2621 -0.1652 -1.1681
C -0.6980 1.6989 -2.2526
H 1.1222 -1.4263 3.1360
SMILES: Nc1ccc2cc(F)oc2c1

18
C9H5ClO3
C -2.3787 0.9012 -1.2761
C 1.5272 -0.7147 0.3515
O 0.7161 -0.0356 1.2219
O 3.5713 -1.8578 0.1400
C -2.4474 1.3199 0.0625
C 2.8027 -1.2490 0.8395
H 1.4632 -1.2775 -1.7358
H -1.2329 -0.1337 -2.7608
C 1.0001 -0.7916 -0.8957
Cl -3.8388 2.2104 0.5760
C -0.3692 0.3331 0.4946
H 3.8716 -1.3767 2.3513
H -3.1931 1.1475 -1.9403
C -1.2859 0.1874 -1.7308
H -1.5142 1.3772 2.0096
C -1.4506 1.0502 0.9837
C -0.2565 -0.1050 -0.8286
O 3.0152 -0.9854 2.1376
SMILES: O=C(O)c1cc2ccc(Cl)cc2o1